Acidities, computed (gas phase, 298.15 K, from a machine-learned potential, ±0.02 eV)

**C#CCCSSCC(F)F**

ion formed,atom,deprotonation enthalpy (eV)
[C-]#CCCSSCC(F)F,C,15.943

**C#CCCSSCCC#C**

ion formed,atom,deprotonation enthalpy (eV)
[C-]#CCCSSCCC#C,C,16.065

**C#CCCSSCCC(=O)O**

ion formed,atom,deprotonation enthalpy (eV)
C#CCCSSCCC(=O)[O-],O,14.562
C#CCCSSC[CH-]C(=O)O,C,15.293
[C-]#CCCSSCCC(=O)O,C,16.030

**C#CCCSSCOC(F)(F)F**

ion formed,atom,deprotonation enthalpy (eV)
[C-]#CCCSSCOC(F)(F)F,C,16.126